# Car of single atoms of S, S26, calculated

Start (Å):
S -7.16 0.00 0.03
S -5.23 -0.04 0.02
S -3.00 0.04 0.03
S -0.84 -0.06 -0.01
S 1.33 0.08 -0.04
S 3.44 0.00 -0.02
S 5.47 -0.08 -0.08
S 7.32 0.37 -0.08
S 7.23 2.63 -0.03
S 5.48 2.91 -0.03
S 3.53 3.15 0.06
S 2.48 5.01 0.02
S 0.87 5.86 -0.04
S -1.30 5.81 0.09
S -3.18 5.34 -0.01
S -3.98 3.42 0.14
S -5.86 2.80 -0.02
S -7.26 2.09 -0.01
S -2.32 -2.16 0.05
S -6.43 -2.10 0.02
S -5.34 -3.85 0.08
S -3.19 -3.86 -0.00
S 6.38 -2.31 0.02
S 2.31 -2.19 -0.02
S 3.52 -3.99 -0.01
S 5.24 -3.95 -0.07

Relaxed: S16, S4 and 3 S2
Energy released: 2498 kJ/mol, ±2%

Relaxed positions (Å):
S (-3.02, 0.55, 0.73); S (-2.04, 0.87, -0.98); S (1.60, -0.43, -0.70); S (0.53, 0.07, 0.97); S (1.66, -0.61, 2.55); S (1.43, -2.65, 2.48); S (5.07, 0.77, 1.73); S (5.96, 2.33, 1.11); S (4.38, 3.68, 0.62); S (2.80, 2.70, 1.02); S (0.71, 3.07, -1.84); S (1.19, 5.44, -0.61); S (-0.21, 6.22, -1.60); S (-0.66, 3.73, 0.50); S (-1.96, 4.54, -0.59); S (-0.70, 3.87, -2.80); S (-4.87, 2.46, -1.29); S (-4.77, 1.85, 0.52); S (1.03, -2.36, -1.16); S (-2.87, -0.38, -2.40); S (-2.15, -2.25, -2.03); S (-0.23, -2.30, -2.77); S (0.12, -5.62, 1.27); S (-0.46, -3.06, 3.20); S (-1.69, -2.85, 1.63); S (-1.37, -4.70, 0.51)

Heated to 2200 K, 1.5 ps at each temperature: S12, S6, S4 and 2 S2

---

# House of single atoms of H, O and Si, Si5H4O6

Start (Å):
O -3.06 0.05 -0.07
O -1.74 -0.01 -0.10
H 1.32 -0.07 0.03
O 2.52 0.02 -0.04
Si 3.04 1.17 -0.01
H 2.95 2.44 0.05
H 3.07 3.86 0.06
Si 2.10 4.89 -0.13
O 1.03 5.84 0.08
Si 0.27 6.86 -0.04
Si -0.87 6.17 -0.02
O -1.83 5.02 0.00
O -2.82 4.24 -0.01
Si -2.97 2.70 0.01
H -2.97 1.48 -0.02

Relaxed: Si5H3O4 and HO2
Energy released: 5005 kJ/mol, ±2%

Relaxed positions (Å):
O -2.20 0.67 2.45
O -1.73 1.87 2.15
H 0.53 2.02 -1.02
O 1.32 1.56 -1.36
Si 2.77 2.23 -1.63
H 2.31 3.85 -2.00
H 3.00 3.16 -0.20
Si 2.91 4.72 -0.72
O 1.46 5.10 -0.01
Si 0.21 5.91 0.67
Si -1.40 4.36 -0.17
O -1.00 2.75 -0.48
O -2.89 3.84 0.38
Si -2.51 2.21 0.11
H -2.72 0.41 1.64

Heated to 2200 K, 1.5 ps at each temperature: Si4H2O5 and SiH2O

---

# Snake of single atoms of H and O, H6O6

Start (Å):
O (-0.03, -0.03, 0.03); H (0.51, 0.83, 0.15); O (1.16, 1.21, 0.02); H (1.89, 0.57, -0.01); O (2.35, -0.16, -0.07); H (2.82, -0.82, 0.02); O (3.69, -1.15, 0.05); H (4.28, -0.47, 0.02); O (4.78, 0.29, 0.06); H (5.32, 0.91, 0.01); O (6.10, 1.12, -0.11); H (6.83, 0.44, 0.02)

Relaxed: 3 H2O (water) and 3 O
Energy released: 599 kcal/mol, ±2%

Relaxed positions (Å):
O (-0.30, -0.09, -2.07); H (1.37, 1.33, -1.18); O (2.10, 1.44, -0.57); H (2.17, 0.58, -0.12); O (4.10, 3.02, -0.54); H (3.74, -0.52, 0.77); O (2.85, -0.92, 0.75); H (2.67, -1.18, 1.66); O (5.03, -2.70, 1.08); H (5.80, 0.04, -0.18); O (5.24, 0.44, 0.49); H (4.94, 1.27, 0.11)

---

# Star of single atoms of H and N, H10N10

Start (Å):
H -0.30 2.39 0.11
N -0.59 1.49 -0.09
H -0.92 0.50 0.00
N -1.12 -0.20 -0.04
H -1.45 -1.22 -0.02
N -1.85 -2.16 0.10
H -0.89 -1.92 0.02
N -0.17 -1.38 -0.08
H 0.74 -0.84 -0.07
N 1.35 -0.20 -0.03
H 2.22 0.38 0.02
N 3.04 0.85 0.12
H 1.40 1.02 0.07
N 0.48 1.00 -0.09
H -1.51 1.00 -0.00
N -2.23 1.03 0.05
H -2.25 0.36 -0.07
N 0.82 -1.82 -0.05
H 1.57 -2.40 -0.04
N 1.34 -1.26 -0.04

Relaxed: H3N4, H3N2, H2N2 and 2 HN
Energy released: 113.1 eV, ±2%

Heated to 2200 K, 1.5 ps at each temperature: H4N3, H3N2, H2N2, N2 (nitrogen) and HN

---

# Tree of single atoms of B and N, B8N4

Start (Å):
B -0.02 0.02 -0.10
B -0.02 1.40 0.20
B 0.11 2.88 0.00
B -0.04 4.18 -0.01
B 0.12 5.64 -0.07
B -0.05 7.12 -0.00
N -3.03 3.12 0.03
N -1.57 2.53 0.05
N 1.59 2.58 0.09
N 3.05 3.07 -0.01
B -2.04 5.61 0.15
B 2.04 5.68 -0.01

Relaxed: B8N2 and N2
Energy released: 1919 kJ/mol, ±2%

Heated to 2200 K, 1.5 ps at each temperature: B8 and 2 N2 (nitrogen)

---

# Wheel of single atoms of O, O27

Start (Å):
O 4.02 -0.05 -0.00
O 3.63 1.34 -0.06
O 3.10 2.59 -0.04
O 1.92 3.47 0.02
O 0.71 3.88 0.11
O -0.68 3.84 0.04
O -1.91 3.49 -0.01
O -3.07 2.43 0.02
O -3.66 1.29 0.02
O -3.91 0.08 -0.04
O -3.77 -1.32 0.06
O -2.97 -2.47 0.04
O -2.11 -3.51 -0.05
O -0.73 -3.84 0.14
O 0.78 -3.70 -0.08
O 1.92 -3.42 -0.07
O 2.84 -2.45 0.04
O 3.62 -1.39 0.06
O -2.73 -0.02 -0.01
O -1.31 0.00 -0.06
O -0.04 0.02 0.03
O 1.22 0.03 -0.05
O 2.62 -0.07 -0.03
O -0.02 -2.67 -0.04
O -0.02 -1.45 0.01
O -0.08 1.36 -0.07
O 0.19 2.68 0.01

Relaxed: O4, 3 O3 and 7 O2 (oxygen)
Energy released: 79.8 eV, ±2%

Heated to 2200 K, 1.5 ps at each temperature: 3 O3 and 9 O2 (oxygen)